Bond dissociation enthalpy by substituent, calculated (gas phase, 298.15 K, ±2 kJ/mol)

{"substituent": "vinyl", "molecule": "C=CCOC(=S)CC#N", "product": "[CH2]C=C + N#CCC([O])=S", "bond_dissociation_enthalpy_kj_per_mol": 208.8}
{"substituent": "chloro", "molecule": "N#CCC(=S)OCCl", "product": "N#CCC([O])=S + [CH2]Cl", "bond_dissociation_enthalpy_kj_per_mol": 252.9}
{"substituent": "oxiranyl", "molecule": "N#CCC(=S)OCC1CO1", "product": "N#CCC([O])=S + [CH2]C1CO1", "bond_dissociation_enthalpy_kj_per_mol": 258.2}
{"substituent": "chloromethyl", "molecule": "N#CCC(=S)OCCCl", "product": "N#CCC([O])=S + [CH2]CCl", "bond_dissociation_enthalpy_kj_per_mol": 265.6}
{"substituent": "ethyl", "molecule": "CCCOC(=S)CC#N", "product": "[CH2]CC + N#CCC([O])=S", "bond_dissociation_enthalpy_kj_per_mol": 278.2}
{"substituent": "tert-butyl", "molecule": "CC(C)(C)COC(=S)CC#N", "product": "[CH2]C(C)(C)C + N#CCC([O])=S", "bond_dissociation_enthalpy_kj_per_mol": 282.7}
{"substituent": "fluoro", "molecule": "N#CCC(=S)OCF", "product": "N#CCC([O])=S + [CH2]F", "bond_dissociation_enthalpy_kj_per_mol": 283.1}
{"substituent": "hydroxy", "molecule": "N#CCC(=S)OCO", "product": "N#CCC([O])=S + [CH2]O", "bond_dissociation_enthalpy_kj_per_mol": 285.2}